**Calculated bond lengths and angles of C=C/N=C/C=C\S (gas phase, atoms numbered as in the SMILES, hydrogens last)**

bond: length (Å)
- C1=C2: 1.336
- C2-N3: 1.396
- N3=C4: 1.290
- C4-C5: 1.443
- C5=C6: 1.353
- C6-S7: 1.726
- C1-H8: 1.080
- C1-H9: 1.079
- C2-H10: 1.089
- C4-H11: 1.094
- C5-H12: 1.081
- C6-H13: 1.082
- S7-H14: 1.353

angle: value (degrees)
- C1-C2-N3: 121.5
- C2-N3-C4: 116.8
- N3-C4-C5: 124.5
- C4-C5-C6: 127.6
- C5-C6-S7: 129.0